Bond dissociation enthalpy by substituent, calculated (isolated molecules, 298.15 K, from a machine-learned potential, ±2 kJ/mol)

| substituent | molecule | product | bond dissociation enthalpy (kJ/mol) |
| --- | --- | --- | --- |
| ethynyl | C#CC(N)(C#N)CF | C#CC([NH])(C#N)CF + [H] | 439.7 |
| fluoromethyl | N#CC(N)(CF)CF | N#CC([NH])(CF)CF + [H] | 436.1 |
| methoxymethyl | COCC(N)(C#N)CF | COCC([NH])(C#N)CF + [H] | 434.7 |
| phenoxy | N#CC(N)(CF)Oc1ccccc1 | N#CC([NH])(CF)Oc1ccccc1 + [H] | 443.3 |
| H | N#CC(N)CF | N#CC([NH])CF + [H] | 433.1 |
| chloro | N#CC(N)(Cl)CF | N#CC([NH])(Cl)CF + [H] | 446.8 |

| substituent | molecule | product | bond dissociation enthalpy (kJ/mol) |
| --- | --- | --- | --- |
| isopropyl | CC(C)CPOC(F)(F)F | [CH2]C(C)C + FC(F)(F)O[PH] | 306.4 |
| 4-methoxyphenyl | COc1ccc(CPOC(F)(F)F)cc1 | [CH2]c1ccc(OC)cc1 + FC(F)(F)O[PH] | 257.8 |
| hydroxymethyl | OCCPOC(F)(F)F | [CH2]CO + FC(F)(F)O[PH] | 306.1 |
| hydroxy | OCPOC(F)(F)F | [CH2]O + FC(F)(F)O[PH] | 283.1 |
| acetoxy | CC(=O)OCPOC(F)(F)F | [CH2]OC(C)=O + FC(F)(F)O[PH] | 295.1 |
| 4-chlorophenyl | FC(F)(F)OPCc1ccc(Cl)cc1 | FC(F)(F)O[PH] + [CH2]c1ccc(Cl)cc1 | 255.7 |
| H | CPOC(F)(F)F | [CH3] + FC(F)(F)O[PH] | 310.2 |